Reaction thermochemistry, computed (isolated molecules, 298.15 K, from a machine-learned potential, ±3 kJ/mol):

reaction: ΔH (kJ/mol)
C=CCCOCC(C)C + ClCl (chlorine) ⇌ C=CCC(Cl)OCC(C)C + Cl (hydrogen chloride): -147
C=CCCOCC(C)C + O (water) ⇌ CC(C)COCCC(C)O: -57
CNC(=O)C(N)CO + O (water) ⇌ CN (methylamine) + NC(CO)C(=O)O: 38
CNC(=O)C(N)CO + ClCl (chlorine) ⇌ CNC(=O)C(N)(Cl)CO + Cl (hydrogen chloride): -126
COC(=O)CC(=O)c1cccc(O)c1 + ClCl (chlorine) ⇌ O=C(CC(=O)c1cccc(O)c1)OCCl + Cl (hydrogen chloride): -117
COC(=O)CC(=O)c1cccc(O)c1 + O[N+](=O)[O-] (nitric acid) ⇌ COC(=O)CC(=O)c1cc(O)ccc1[N+](=O)[O-] + O (water): -109
CC(=O)c1ncccc1N(C)C + ClCl (chlorine) ⇌ CC(=O)c1nccc(Cl)c1N(C)C + Cl (hydrogen chloride): -114
CC(=O)c1ncccc1N(C)C + CO (methanol) ⇌ COC(C)(O)c1ncccc1N(C)C: -43
OCC(=S)CC1CCC1 + [H][H] (hydrogen) ⇌ CCCCCC(=S)CO: -141
OCC(=S)CC1CCC1 + ClCl (chlorine) ⇌ OC(Cl)C(=S)CC1CCC1 + Cl (hydrogen chloride): -132
COc1nsnc1C(OC(F)(F)F)C(C)C + ClCl (chlorine) ⇌ COc1nsnc1C(OC(F)(F)F)C(C)(C)Cl + Cl (hydrogen chloride): -129
COc1nsnc1C(OC(F)(F)F)C(C)C + ClCl (chlorine) ⇌ COc1nsnc1C(OC(F)(F)F)C(C)CCl + Cl (hydrogen chloride): -118
O=C(O)CC#CCBr ⇌ CC#CCBr + O=C=O (carbon dioxide): -44
O=C(O)CC#CCBr + [H][H] (hydrogen) ⇌ O=C(O)CC=CCBr: -183